**Calculated conformers (isolated molecules, atoms numbered as in the SMILES, hydrogens last, from a machine-learned potential, ±0.4 kJ/mol)**

**C=CBCc1ccc(C)cc1**

{"conformer": "1", "shape": "C1-C2-B3-C4 180°; C2-B3-C4-C5 -93°; B3-C4-C5-C6 -87°", "relative_energy_kj_per_mol": 0.00}
{"conformer": "2", "shape": "C1-C2-B3-C4 -178°; C2-B3-C4-C5 -160°; B3-C4-C5-C6 112°", "relative_energy_kj_per_mol": 3.04}
{"conformer": "3", "shape": "C1-C2-B3-C4 -180°; C2-B3-C4-C5 -179°; B3-C4-C5-C6 89°", "relative_energy_kj_per_mol": 4.07}
{"conformer": "4", "shape": "C1-C2-B3-C4 15°; C2-B3-C4-C5 100°; B3-C4-C5-C6 92°", "relative_energy_kj_per_mol": 4.24}
{"conformer": "5", "shape": "C1-C2-B3-C4 0°; C2-B3-C4-C5 -180°; B3-C4-C5-C6 89°", "relative_energy_kj_per_mol": 10.56}

**C=CBCc1ccccc1**

{"conformer": "1", "shape": "C1-C2-B3-C4 -179°; C2-B3-C4-C5 -2°; B3-C4-C5-C6 82°", "relative_energy_kj_per_mol": 0.00}
{"conformer": "2", "shape": "C1-C2-B3-C4 -179°; C2-B3-C4-C5 -3°; B3-C4-C5-C6 -98°", "relative_energy_kj_per_mol": 0.09}
{"conformer": "3", "shape": "C1-C2-B3-C4 -179°; C2-B3-C4-C5 175°; B3-C4-C5-C6 81°", "relative_energy_kj_per_mol": 4.75}
{"conformer": "4", "shape": "C1-C2-B3-C4 13°; C2-B3-C4-C5 100°; B3-C4-C5-C6 91°", "relative_energy_kj_per_mol": 5.62}
{"conformer": "5", "shape": "C1-C2-B3-C4 -1°; C2-B3-C4-C5 -179°; B3-C4-C5-C6 89°", "relative_energy_kj_per_mol": 11.38}

**C=CCBC**

{"conformer": "1", "shape": "C1-C2-C3-B4 126°; C2-C3-B4-C5 -156°", "relative_energy_kj_per_mol": 0.00}
{"conformer": "2", "shape": "C1-C2-C3-B4 92°; C2-C3-B4-C5 -102°", "relative_energy_kj_per_mol": 0.31}
{"conformer": "3", "shape": "C1-C2-C3-B4 82°; C2-C3-B4-C5 84°", "relative_energy_kj_per_mol": 0.50}
{"conformer": "4", "shape": "C1-C2-C3-B4 119°; C2-C3-B4-C5 7°", "relative_energy_kj_per_mol": 0.80}
{"conformer": "5", "shape": "C1-C2-C3-B4 -179°; C2-C3-B4-C5 180°", "relative_energy_kj_per_mol": 9.69}

**C=CCBCC(C)(C)C**

{"conformer": "1", "shape": "C1-C2-C3-B4 -87°; C2-C3-B4-C5 103°; C3-B4-C5-C6 -159°; B4-C5-C6-C7 177°", "relative_energy_kj_per_mol": 0.00}
{"conformer": "2", "shape": "C1-C2-C3-B4 81°; C2-C3-B4-C5 87°; C3-B4-C5-C6 -154°; B4-C5-C6-C7 -61°", "relative_energy_kj_per_mol": 0.81}
{"conformer": "3", "shape": "C1-C2-C3-B4 116°; C2-C3-B4-C5 6°; C3-B4-C5-C6 179°; B4-C5-C6-C7 -61°", "relative_energy_kj_per_mol": 0.92}
{"conformer": "4", "shape": "C1-C2-C3-B4 -118°; C2-C3-B4-C5 147°; C3-B4-C5-C6 -103°; B4-C5-C6-C7 -65°", "relative_energy_kj_per_mol": 5.20}
{"conformer": "5", "shape": "C1-C2-C3-B4 -89°; C2-C3-B4-C5 100°; C3-B4-C5-C6 131°; B4-C5-C6-C7 -172°", "relative_energy_kj_per_mol": 6.60}